Bond dissociation enthalpy by substituent, calculated (isolated molecules, 298.15 K, machine-learned potential, ±0.02 eV)

{"substituent": "hydroxy", "molecule": "ONC(=S)NC1CO1", "product": "[NH]O + S=[C]NC1CO1", "bond_dissociation_enthalpy_ev": 3.217}
{"substituent": "4-fluorophenyl", "molecule": "Fc1ccc(NC(=S)NC2CO2)cc1", "product": "[NH]c1ccc(F)cc1 + S=[C]NC1CO1", "bond_dissociation_enthalpy_ev": 3.341}
{"substituent": "cyclopropyl", "molecule": "S=C(NC1CC1)NC1CO1", "product": "S=[C]NC1CO1 + [NH]C1CC1", "bond_dissociation_enthalpy_ev": 3.787}
{"substituent": "carboxy", "molecule": "O=C(O)NC(=S)NC1CO1", "product": "[NH]C(=O)O + S=[C]NC1CO1", "bond_dissociation_enthalpy_ev": 4.364}
{"substituent": "H", "molecule": "NC(=S)NC1CO1", "product": "[NH2] + S=[C]NC1CO1", "bond_dissociation_enthalpy_ev": 4.085}
{"substituent": "cyclobutyl", "molecule": "S=C(NC1CCC1)NC1CO1", "product": "S=[C]NC1CO1 + [NH]C1CCC1", "bond_dissociation_enthalpy_ev": 4.008}
{"substituent": "nitro", "molecule": "O=[N+]([O-])NC(=S)NC1CO1", "product": "[NH][N+](=O)[O-] + S=[C]NC1CO1", "bond_dissociation_enthalpy_ev": 3.832}

{"substituent": "dimethylamino", "molecule": "CN(C)c1cccc(OCC(F)(F)F)c1", "product": "CN(C)c1[c]ccc(OCC(F)(F)F)c1 + [H]", "bond_dissociation_enthalpy_ev": 4.868}
{"substituent": "acetyl", "molecule": "CC(=O)c1cccc(OCC(F)(F)F)c1", "product": "CC(=O)c1[c]ccc(OCC(F)(F)F)c1 + [H]", "bond_dissociation_enthalpy_ev": 4.902}
{"substituent": "acetamido", "molecule": "CC(=O)Nc1cccc(OCC(F)(F)F)c1", "product": "CC(=O)Nc1[c]ccc(OCC(F)(F)F)c1 + [H]", "bond_dissociation_enthalpy_ev": 4.951}
{"substituent": "nitro", "molecule": "O=[N+]([O-])c1cccc(OCC(F)(F)F)c1", "product": "O=[N+]([O-])c1[c]ccc(OCC(F)(F)F)c1 + [H]", "bond_dissociation_enthalpy_ev": 5.056}
{"substituent": "cyclopropyl", "molecule": "FC(F)(F)COc1cccc(C2CC2)c1", "product": "FC(F)(F)COc1cc[c]c(C2CC2)c1 + [H]", "bond_dissociation_enthalpy_ev": 4.909}
{"substituent": "vinyl", "molecule": "C=Cc1cccc(OCC(F)(F)F)c1", "product": "C=Cc1[c]ccc(OCC(F)(F)F)c1 + [H]", "bond_dissociation_enthalpy_ev": 4.916}
{"substituent": "methylthio", "molecule": "CSc1cccc(OCC(F)(F)F)c1", "product": "CSc1[c]ccc(OCC(F)(F)F)c1 + [H]", "bond_dissociation_enthalpy_ev": 4.920}
{"substituent": "chloro", "molecule": "FC(F)(F)COc1cccc(Cl)c1", "product": "FC(F)(F)COc1cc[c]c(Cl)c1 + [H]", "bond_dissociation_enthalpy_ev": 5.013}
{"substituent": "aminomethyl", "molecule": "NCc1cccc(OCC(F)(F)F)c1", "product": "NCc1[c]ccc(OCC(F)(F)F)c1 + [H]", "bond_dissociation_enthalpy_ev": 4.928}
{"substituent": "methylsulfonyl", "molecule": "CS(=O)(=O)c1cccc(OCC(F)(F)F)c1", "product": "CS(=O)(=O)c1[c]ccc(OCC(F)(F)F)c1 + [H]", "bond_dissociation_enthalpy_ev": 5.007}
{"substituent": "methoxycarbonyl", "molecule": "COC(=O)c1cccc(OCC(F)(F)F)c1", "product": "COC(=O)c1[c]ccc(OCC(F)(F)F)c1 + [H]", "bond_dissociation_enthalpy_ev": 4.980}
{"substituent": "cyano", "molecule": "N#Cc1cccc(OCC(F)(F)F)c1", "product": "N#Cc1[c]ccc(OCC(F)(F)F)c1 + [H]", "bond_dissociation_enthalpy_ev": 5.015}
{"substituent": "isopropyl", "molecule": "CC(C)c1cccc(OCC(F)(F)F)c1", "product": "CC(C)c1[c]ccc(OCC(F)(F)F)c1 + [H]", "bond_dissociation_enthalpy_ev": 4.904}
{"substituent": "tert-butyl", "molecule": "CC(C)(C)c1cccc(OCC(F)(F)F)c1", "product": "CC(C)(C)c1[c]ccc(OCC(F)(F)F)c1 + [H]", "bond_dissociation_enthalpy_ev": 4.877}
{"substituent": "acetoxy", "molecule": "CC(=O)Oc1cccc(OCC(F)(F)F)c1", "product": "CC(=O)Oc1[c]ccc(OCC(F)(F)F)c1 + [H]", "bond_dissociation_enthalpy_ev": 4.984}
{"substituent": "carboxy", "molecule": "O=C(O)c1cccc(OCC(F)(F)F)c1", "product": "O=C(O)c1[c]ccc(OCC(F)(F)F)c1 + [H]", "bond_dissociation_enthalpy_ev": 4.986}
{"substituent": "methoxy", "molecule": "COc1cccc(OCC(F)(F)F)c1", "product": "COc1[c]ccc(OCC(F)(F)F)c1 + [H]", "bond_dissociation_enthalpy_ev": 4.937}
{"substituent": "bromo", "molecule": "FC(F)(F)COc1cccc(Br)c1", "product": "FC(F)(F)COc1cc[c]c(Br)c1 + [H]", "bond_dissociation_enthalpy_ev": 4.994}
{"substituent": "mercapto", "molecule": "FC(F)(F)COc1cccc(S)c1", "product": "FC(F)(F)COc1cc[c]c(S)c1 + [H]", "bond_dissociation_enthalpy_ev": 4.945}
{"substituent": "ethyl", "molecule": "CCc1cccc(OCC(F)(F)F)c1", "product": "CCc1[c]ccc(OCC(F)(F)F)c1 + [H]", "bond_dissociation_enthalpy_ev": 4.929}

{"substituent": "carboxy", "molecule": "CCCCCCC(=O)O", "product": "CCCCC[CH]C(=O)O + [H]", "bond_dissociation_enthalpy_ev": 4.075}
{"substituent": "formyl", "molecule": "CCCCCCC=O", "product": "CCCCC[CH]C=O + [H]", "bond_dissociation_enthalpy_ev": 3.923}
{"substituent": "methyl", "molecule": "CCCCCCC", "product": "C[CH]CCCCC + [H]", "bond_dissociation_enthalpy_ev": 4.279}
{"substituent": "cyclopropyl", "molecule": "CCCCCCC1CC1", "product": "CCCCC[CH]C1CC1 + [H]", "bond_dissociation_enthalpy_ev": 4.185}
{"substituent": "vinyl", "molecule": "C=CCCCCCC", "product": "C=C[CH]CCCCC + [H]", "bond_dissociation_enthalpy_ev": 3.733}
{"substituent": "acetamido", "molecule": "CCCCCCNC(C)=O", "product": "CCCCC[CH]NC(C)=O + [H]", "bond_dissociation_enthalpy_ev": 4.091}
{"substituent": "hydroxymethyl", "molecule": "CCCCCCCO", "product": "CCCCC[CH]CO + [H]", "bond_dissociation_enthalpy_ev": 4.332}
{"substituent": "acetoxy", "molecule": "CCCCCCOC(C)=O", "product": "CCCCC[CH]OC(C)=O + [H]", "bond_dissociation_enthalpy_ev": 4.255}
{"substituent": "methoxy", "molecule": "CCCCCCOC", "product": "CCCCC[CH]OC + [H]", "bond_dissociation_enthalpy_ev": 4.100}
{"substituent": "chloro", "molecule": "CCCCCCCl", "product": "CCCCC[CH]Cl + [H]", "bond_dissociation_enthalpy_ev": 4.229}
{"substituent": "tert-butyl", "molecule": "CCCCCCC(C)(C)C", "product": "CCCCC[CH]C(C)(C)C + [H]", "bond_dissociation_enthalpy_ev": 4.309}
{"substituent": "ethyl", "molecule": "CCCCCCCC", "product": "CC[CH]CCCCC + [H]", "bond_dissociation_enthalpy_ev": 4.269}
{"substituent": "trifluoromethyl", "molecule": "CCCCCCC(F)(F)F", "product": "CCCCC[CH]C(F)(F)F + [H]", "bond_dissociation_enthalpy_ev": 4.424}
{"substituent": "bromo", "molecule": "CCCCCCBr", "product": "CCCCC[CH]Br + [H]", "bond_dissociation_enthalpy_ev": 4.280}
{"substituent": "carbamoyl", "molecule": "CCCCCCC(N)=O", "product": "CCCCC[CH]C(N)=O + [H]", "bond_dissociation_enthalpy_ev": 4.071}
{"substituent": "dimethylamino", "molecule": "CCCCCCN(C)C", "product": "CCCCC[CH]N(C)C + [H]", "bond_dissociation_enthalpy_ev": 3.992}
{"substituent": "aminomethyl", "molecule": "CCCCCCCN", "product": "CCCCC[CH]CN + [H]", "bond_dissociation_enthalpy_ev": 4.305}
{"substituent": "cyano", "molecule": "CCCCCCC#N", "product": "CCCCC[CH]C#N + [H]", "bond_dissociation_enthalpy_ev": 4.041}
{"substituent": "fluoro", "molecule": "CCCCCCF", "product": "CCCCC[CH]F + [H]", "bond_dissociation_enthalpy_ev": 4.318}
{"substituent": "methylsulfonyl", "molecule": "CCCCCCS(C)(=O)=O", "product": "CCCCC[CH]S(C)(=O)=O + [H]", "bond_dissociation_enthalpy_ev": 4.373}